Binding of pairs of molecules (computed, gas phase, best geometry found, against the relaxed molecules far apart, from a machine-learned potential, ±0.4 kJ/mol)

pair                       interaction energy (kJ/mol)  closest contact
F[C@@H]1C=CC1 with C#N     -18.1                        F···H 2.08 Å
FC(F)F with OCCO           -20.4                        H···O 2.31 Å
C#CC/C=N/O with CSC        -24.3                        H···S 2.31 Å
NC(=O)C#[N+][O-] with CBr  -24.8                        O···H 2.29 Å
Oc1ccccn1 with CS(C)=O     -51.7                        H···O 1.71 Å
[Cl-] with CO              -69.0                        Cl···H 2.10 Å